Computed heats of reaction (isolated molecules, 298.15 K, ±2 to 5 kJ/mol)

reaction: ΔH (kJ/mol), ΔG (kJ/mol), log10 K
N#CC=C(O)CCO → N#CC=C(O)CC=O + [H][H]: 83, 45, -7.9
N#CC=C(O)CCO + Br → N#CCC(O)(Br)CCO: -50, -4, 0.7
CC#CC1CCC(C2CC2)C1 + [H][H] → CC=CC1CCC(C2CC2)C1: -161, -119, 20.8
CC#CC1CCC(C2CC2)C1 + [H][H] → CC#CC1CCC(C(C)C)C1: -156, -120, 21.0
CN(C)c1ncc(C2CC2)cn1 + ClCl → CN(C)c1ncc(C2CC2Cl)cn1 + Cl: -117, -116, 20.3
CN(C)c1ncc(C2CC2)cn1 + [H][H] → CC(C)c1cnc(N(C)C)nc1: -155, -122, 21.4
COc1nccn1C(=O)NC1CNCCc2ccccc21 + ClCl → COc1nccn1C(=O)NC1CNC(Cl)Cc2ccccc21 + Cl: -147, -144, 25.2
COc1nccn1C(=O)NC1CNCCc2ccccc21 + O[N+](=O)[O-] → COc1nccn1C(=O)NC1CNCCc2c1cccc2[N+](=O)[O-] + O: -112, -105, 18.3